## Conformers, computed (gas phase, atoms numbered as in the SMILES, hydrogens last, from a machine-learned potential, ±0.4 kJ/mol)

### C(=N/c1cc2ccccc2cn1)/[C@@H]1NCC[C@@H]2CCO[C@@H]21

conformer  shape                                                                                                  energy above the lowest (kJ/mol)
1          C1-N2-C3-C4 132°; N2-C1-C13-N14 -133°; C1 on C13 equatorial; C18 on C17 equatorial; O20 on C21 axial   0.0
2          C1-N2-C3-C4 -129°; N2-C1-C13-N14 -175°; C1 on C13 equatorial; C18 on C17 equatorial; O20 on C21 axial  1.2
3          C1-N2-C3-C4 -128°; N2-C1-C13-N14 -177°; C1 on C13 equatorial; C18 on C17 equatorial; O20 on C21 axial  1.3

### C(=N/c1cc2ccccc2cn1)/[C@@H]1NCC[C@@H]2CCO[C@H]21

conformer  shape                                                                                                                                      energy above the lowest (kJ/mol)
1          C1-N2-C3-C4 121°; N2-C1-C13-N14 -3°; C1 on C13 equatorial; C18 on C17 equatorial; O20 on C21 equatorial; hydrogen bond N14-H···N12 2.12 Å  0.0
2          C1-N2-C3-C4 -132°; N2-C1-C13-N14 -162°; C1 on C13 equatorial; C18 on C17 equatorial; O20 on C21 equatorial                                 0.6
3          C1-N2-C3-C4 133°; N2-C1-C13-N14 -49°; C1 on C13 equatorial; C18 on C17 equatorial; O20 on C21 equatorial                                   1.7
4          C1-N2-C3-C4 -116°; N2-C1-C13-N14 25°; C1 on C13 equatorial; C18 on C17 equatorial; O20 on C21 equatorial                                   4.6
5          C1-N2-C3-C4 99°; N2-C1-C13-N14 -88°; C1 on C13 equatorial; C18 on C17 equatorial; O20 on C21 equatorial                                    7.0

### C(=N\c1cc2ccccc2nn1)/c1c[nH]nn1

conformer  shape                                  energy above the lowest (kJ/mol)
1          C1-N2-C3-C4 171°; N2-C1-C13-C14 0°     0.0
2          C1-N2-C3-C4 -180°; N2-C1-C13-C14 180°  12.6

### C(=N/c1cc2ccsc2cn1)/C1CCCCCC1

conformer  shape                                  energy above the lowest (kJ/mol)
1          C1-N2-C3-C4 -128°; N2-C1-C12-C13 129°  0.0
2          C1-N2-C3-C4 125°; N2-C1-C12-C13 -127°  0.2
3          C1-N2-C3-C4 127°; N2-C1-C12-C13 -127°  1.3
4          C1-N2-C3-C4 -125°; N2-C1-C12-C13 126°  1.4
5          C1-N2-C3-C4 126°; N2-C1-C12-C13 105°   1.4